Calculated electron affinities of radicals (isolated molecules, 298.15 K, ±1.6 kJ/mol)

| radical | anion | electron affinity (kJ/mol) |
| --- | --- | --- |
| CC1C[N]1 | CC1C[N-]1 | 76.8 |